Computed proton affinities (gas phase, 298.15 K, machine-learned potential, ±0.02 eV)

C=CC(CF)SC#N

ion formed: atom | proton affinity (eV)
- C=CC(CF)SC#[NH+]: N | 8.464
- C=CC(CF)[SH+]C#N: S | 7.363

C=CC(CN)SC#N

- C=CC(C[NH3+])SC#N: N | 9.278

C=CC(COC)SC#N

- C=CC(COC)SC#[NH+]: N | 8.656
- C=CC(C[OH+]C)SC#N: O | 8.391
- C=CC(COC)[SH+]C#N: S | 7.741

C=CC(O)SC#N

- C=CC(O)SC#[NH+]: N | 8.444
- C=CC([OH2+])SC#N: O | 7.576

C=CC(OC(F)(F)F)SC#N

- C=CC(OC(F)(F)F)SC#[NH+]: N | 8.254
- C=CC([OH+]C(F)(F)F)SC#N: O | 6.954

C=CC(SC#N)B(O)O

- C=CC(SC#[NH+])B(O)O: N | 8.580
- C=CC(SC#N)B(O)[OH2+]: O | 7.902
- C=CC([SH+]C#N)B(O)O: S | 7.651